Electron affinities of radicals (computed, isolated molecules, 298.15 K, ±2 kJ/mol):

| radical | anion | electron affinity (kJ/mol) |
| --- | --- | --- |
| C[N]Cc1ccccc1 | C[N-]Cc1ccccc1 | 89.0 |
| C[N]COC | C[N-]COC | 110.1 |
| COC(=O)[CH]NCC(=O)OC | COC(=O)[CH-]NCC(=O)OC | 114.4 |
| COC(=O)C[N]CC(=O)OC | COC(=O)C[N-]CC(=O)OC | 141.4 |
| [CH2]C(=O)OCNC | [CH2-]C(=O)OCNC | 180.8 |